**Calculated conformers of C=C[C@H](N)N/C=C/CO (gas phase, atoms numbered as in the SMILES, hydrogens last, machine-learned potential, ±0.4 kJ/mol)**

conformer: shape | energy above the lowest (kJ/mol)
1: C1-C2-C3-N4 -126°; C2-C3-N4-H14 172°; C2-C3-N5-C6 -70°; C3-N5-C6-C7 -14°; C6-C7-C8-O9 -116° | 0.00
2: C1-C2-C3-N4 8°; C2-C3-N4-H14 -176°; C2-C3-N5-C6 -168°; C3-N5-C6-C7 15°; C6-C7-C8-O9 -112° | 1.26
3: C1-C2-C3-N4 -10°; C2-C3-N4-H14 -62°; C2-C3-N5-C6 -170°; C3-N5-C6-C7 -146°; C6-C7-C8-O9 -119° | 2.07
4: C1-C2-C3-N4 -10°; C2-C3-N4-H14 -61°; C2-C3-N5-C6 -173°; C3-N5-C6-C7 18°; C6-C7-C8-O9 116° | 3.23
5: C1-C2-C3-N4 7°; C2-C3-N4-H14 180°; C2-C3-N5-C6 -75°; C3-N5-C6-C7 146°; C6-C7-C8-O9 -112° | 6.06